Calculated reaction thermochemistry (isolated molecules, 298.15 K, ±3 kJ/mol)

reaction                                                                                        type                                           ΔH (kJ/mol)
C=CN1CCN(C=O)CC1 + Br (hydrogen bromide) ⇌ O=CN1CCN(CCBr)CC1                                    addition of hydrogen bromide to the C=C bond   -49
C=CN1CCN(C=O)CC1 + [H][H] (hydrogen) ⇌ CCN1CCN(C=O)CC1                                          hydrogenation of the C=C bond                  -108
C=CN1CCN(CN)CC1 + Br (hydrogen bromide) ⇌ CC(Br)N1CCN(CN)CC1                                    addition of hydrogen bromide to the C=C bond   -85
C=CN1CCN(CN)CC1 + Cl (hydrogen chloride) ⇌ CC(Cl)N1CCN(CN)CC1                                   addition of hydrogen chloride to the C=C bond  -73
C=CN1CCN(Cc2ccccc2)CC1 + BrBr (bromine) ⇌ BrCC(Br)N1CCN(Cc2ccccc2)CC1                           addition of bromine to the C=C bond            -128
C=CN1CCN(Cc2ccccc2)CC1 + ClCl (chlorine) ⇌ C=CN1CCN(C(Cl)c2ccccc2)CC1 + Cl (hydrogen chloride)  chlorination of a saturated carbon             -140
C=CN1CCN(Cl)CC1 + BrBr (bromine) ⇌ ClN1CCN(C(Br)CBr)CC1                                         addition of bromine to the C=C bond            -125
C=CN1CCN(Cl)CC1 + [H][H] (hydrogen) ⇌ CCN1CCN(Cl)CC1                                            hydrogenation of the C=C bond                  -108
C=CN1CCN(F)CC1 + C=CC=C (1,3-butadiene) ⇌ FN1CCN(C2CC=CCC2)CC1                                  Diels-Alder reaction with 1,3-butadiene        -143
C=CN1CCN(F)CC1 + O (water) ⇌ CC(O)N1CCN(F)CC1                                                   addition of water to the C=C bond              -43
C=CN1CCN(NC(C)=O)CC1 + ClCl (chlorine) ⇌ C=CN1CCN(NC(C)=O)CC1Cl + Cl (hydrogen chloride)        chlorination of a saturated carbon             -127
C=CN1CCN(NC(C)=O)CC1 + C (methane) ⇌ C=CN1CCN(NC=O)CC1 + CC (ethane)                            exchange of groups with methane                36
C=CN1CCN(OC(C)=O)CC1 + C=CC=C (1,3-butadiene) ⇌ CC(=O)ON1CCN(C2CC=CCC2)CC1                      Diels-Alder reaction with 1,3-butadiene        -143
C=CN1CCN(OC(C)=O)CC1 + ClCl (chlorine) ⇌ C=CN1CCN(OC(C)=O)CC1Cl + Cl (hydrogen chloride)        chlorination of a saturated carbon             -134
C=CN1CCN(OC)CC1 + ClCl (chlorine) ⇌ C=CN1CCN(OCCl)CC1 + Cl (hydrogen chloride)                  chlorination of a saturated carbon             -136
C=CN1CCN(OC)CC1 + [H][H] (hydrogen) ⇌ CCN1CCN(OC)CC1                                            hydrogenation of the C=C bond                  -106